Electron affinities of radicals (calculated, isolated molecules, 298.15 K, machine-learned potential, ±1.9 kJ/mol)

radical	anion	electron affinity (kJ/mol)
[NH]CC1CCCC1Cl	[NH-]CC1CCCC1Cl	107
CCC(=O)CC[NH]	CCC(=O)CC[NH-]	116
CC([NH])C(F)F	CC([NH-])C(F)F	130
C[CH]C(=O)CCN	C[CH-]C(=O)CCN	171
CCC(=O)[CH]CN	CCC(=O)[CH-]CN	186
C=Cc1nc(C[O])co1	C=Cc1nc(C[O-])co1	212
N#C[CH]C#CCC=O	N#C[CH-]C#CCC=O	221
N#CCC#C[CH]C=O	N#CCC#C[CH-]C=O	243